## Conformers, calculated (isolated molecules, atoms numbered as in the SMILES, hydrogens last, from a machine-learned potential, ±0.1 kcal/mol)

### O=C[C@@]1(OC(=O)c2cnn[nH]2)CCCN[C@@H]2CCCC[C@@H]2C1

conformer: shape | energy above the lowest (kcal/mol)
1: O1-C2-C3-O4 -157°; C2-C3-O4-C5 51°; C3-O4-C5-O6 -5°; O4-C5-C7-C8 -1°; N15 on C16 axial; C22 on C21 equatorial | 0.00
2: O1-C2-C3-O4 159°; C2-C3-O4-C5 -52°; C3-O4-C5-O6 6°; O4-C5-C7-C8 2°; N15 on C16 equatorial; C22 on C21 axial | 0.05
3: O1-C2-C3-O4 55°; C2-C3-O4-C5 48°; C3-O4-C5-O6 -1°; O4-C5-C7-C8 -1°; N15 on C16 equatorial; C22 on C21 axial | 0.91
4: O1-C2-C3-O4 64°; C2-C3-O4-C5 46°; C3-O4-C5-O6 -2°; O4-C5-C7-C8 -1°; N15 on C16 axial; C22 on C21 equatorial | 1.15
5: O1-C2-C3-O4 -59°; C2-C3-O4-C5 -48°; C3-O4-C5-O6 2°; O4-C5-C7-C8 178°; N15 on C16 axial; C22 on C21 equatorial | 1.49

### O=C[C@@]1(OC(=O)c2cnn[nH]2)CCCN[C@@H]2CCCC[C@H]2C1

1: O1-C2-C3-O4 60°; C2-C3-O4-C5 48°; C3-O4-C5-O6 -3°; O4-C5-C7-C8 -2°; N15 on C16 equatorial; C22 on C21 equatorial | 0.00
2: O1-C2-C3-O4 -53°; C2-C3-O4-C5 -57°; C3-O4-C5-O6 16°; O4-C5-C7-C8 -163°; N15 on C16 equatorial; C22 on C21 equatorial; hydrogen bond N11-H···N15 1.99 Å | 0.12
3: O1-C2-C3-O4 -56°; C2-C3-O4-C5 -48°; C3-O4-C5-O6 1°; O4-C5-C7-C8 177°; N15 on C16 equatorial; C22 on C21 equatorial | 0.41
4: O1-C2-C3-O4 -157°; C2-C3-O4-C5 55°; C3-O4-C5-O6 -5°; O4-C5-C7-C8 -1°; N15 on C16 equatorial; C22 on C21 equatorial | 0.94
5: O1-C2-C3-O4 -161°; C2-C3-O4-C5 53°; C3-O4-C5-O6 -5°; O4-C5-C7-C8 179°; N15 on C16 equatorial; C22 on C21 equatorial | 2.23